**Bonds broken and formed (computed, isolated molecules, 298.15 K, bond dissociation enthalpies in kJ/mol, ±2 kJ/mol)**

CC(=O)Nc1cc([N+](=O)[O-])ccn1 + water (O) -> CC(=O)Nc1cc(O)ccn1 + O=[NH+][O-]; broken C-N in CC(=O)Nc1cc([N+](=O)[O-])ccn1 294, O-H in water (O) 496; formed C-O in CC(=O)Nc1cc(O)ccn1 476, N-H in O=[NH+][O-] 294; ΔH 790 - 770 = 20 kJ/mol